# Calculated enthalpies of isomers (gas phase, 298.15 K)

## C11H11NO2 (±1 kJ/mol)

| isomer | relative enthalpy (kJ/mol) |
| --- | --- |
| N#C[C@](O)(Cc1ccccc1)[C@H]1CO1 | 0 |
| N#C[C@](O)(Cc1ccccc1)[C@@H]1CO1 | 3 |

## C4H10BNO6S (±1 kJ/mol)

| isomer | relative enthalpy (kJ/mol) |
| --- | --- |
| NS(=O)(=O)[C@H]1C[C@@H](B(O)O)OCO1 | 0 |
| NS(=O)(=O)[C@H]1C[C@H](B(O)O)OCO1 | 1 |

## C14H17N3O3 (±4 kJ/mol)

| isomer | relative enthalpy (kJ/mol) |
| --- | --- |
| COC(=O)[C@H]1C[C@@H](C)CO[C@@H]1Cc1nccc(C#N)n1 | 0 |
| CC(=O)Nc1[nH]ccc1C#C[C@]12CCOC[C@H]1NCO2 | 148 |
| CCc1nonc1C[C@]1(CC(=O)c2ccoc2)CCN1 | 319 |

## C14H18O2 (±1.1 kJ/mol)

| isomer | relative enthalpy (kJ/mol) |
| --- | --- |
| COc1ccc(CC(=O)/C=C/C(C)C)cc1 | 0 |
| COc1ccc(CC(=O)/C=C\C(C)C)cc1 | 9 |

## C11H25NOSi (±1 kJ/mol)

| isomer | relative enthalpy (kJ/mol) |
| --- | --- |
| CO/C(CC(C)(C)C)=N/C[Si](C)(C)C | 0 |
| CO/C(CC(C)(C)C)=N\C[Si](C)(C)C | 20 |

## C10H18FNO7S2 (±1.3 kJ/mol)

| isomer | relative enthalpy (kJ/mol) |
| --- | --- |
| CC(=O)[C@]1(S(C)(=O)=O)[C@@](O)(F)C[C@H](O)C[C@]1(C)S(N)(=O)=O | 0 |
| CC(=O)[C@]1(S(C)(=O)=O)[C@](C)(S(N)(=O)=O)C[C@@H](O)C[C@]1(O)F | 0 |
| CC(=O)[C@]1(S(C)(=O)=O)[C@@](O)(F)C[C@@H](O)C[C@]1(C)S(N)(=O)=O | 3 |
| CC(=O)[C@]1(S(C)(=O)=O)[C@](O)(F)C[C@@H](O)C[C@@]1(C)S(N)(=O)=O | 20 |

## C14H21BN4O3S (±1.4 kJ/mol)

| isomer | relative enthalpy (kJ/mol) |
| --- | --- |
| O=C(N[C@H]1CSc2ncnc(B(O)O)c2C1)[C@H]1CCCCNC1 | 0 |
| O=C(N[C@H]1CSc2ncnc(B(O)O)c2C1)[C@@H]1CCCCNC1 | 6 |

## C12H12N2O3 (±1.1 kJ/mol)

| isomer | relative enthalpy (kJ/mol) |
| --- | --- |
| C=CC/C=N/C(=O)Cc1ccc([N+](=O)[O-])cc1 | 0 |
| C=CC/C=N\C(=O)Cc1ccc([N+](=O)[O-])cc1 | 2 |